## Calculated bond lengths and angles (gas phase, atoms numbered as in the SMILES, hydrogens last)

### CN(C)c1cccc2c1nnc1n[nH]nc12

| bond | length (Å) |
| --- | --- |
| C1-N2 | 1.459 |
| N2-C3 | 1.448 |
| N2-C4 | 1.391 |
| C4:C5 | 1.393 |
| C5:C6 | 1.401 |
| C6:C7 | 1.376 |
| C7:C8 | 1.399 |
| C8:C9 | 1.414 |
| C9:N10 | 1.394 |
| N10:N11 | 1.285 |
| N11:C12 | 1.367 |
| C12:N13 | 1.345 |
| N13:N14 | 1.315 |
| N14:N15 | 1.327 |
| N15:C16 | 1.341 |
| C9:C4 | 1.435 |
| C16:C12 | 1.398 |
| C16:C8 | 1.421 |

| angle | value (degrees) |
| --- | --- |
| C1-N2-C3 | 111.0 |
| C1-N2-C4 | 118.0 |
| C3-N2-C4 | 116.5 |
| N2-C4-C5 | 121.5 |
| N2-C4-C9 | 121.3 |
| C5-C4-C9 | 117.1 |
| C4-C5-C6 | 122.2 |
| C5-C6-C7 | 121.3 |
| C6-C7-C8 | 118.0 |
| C7-C8-C9 | 122.0 |
| C7-C8-C16 | 125.2 |
| C9-C8-C16 | 112.8 |
| C8-C9-N10 | 123.9 |
| C8-C9-C4 | 119.3 |

### CN(C)c1cccc2cccc(NN)c12

| bond | length (Å) |
| --- | --- |
| C1-N2 | 1.453 |
| N2-C3 | 1.464 |
| N2-C4 | 1.432 |
| C4:C5 | 1.377 |
| C5:C6 | 1.408 |
| C6:C7 | 1.364 |
| C7:C8 | 1.418 |
| C8:C9 | 1.414 |
| C9:C10 | 1.368 |
| C10:C11 | 1.402 |
| C11:C12 | 1.383 |
| C12-N13 | 1.395 |
| N13-N14 | 1.414 |
| C12:C15 | 1.442 |
| C15:C4 | 1.439 |
| C15:C8 | 1.428 |

| angle | value (degrees) |
| --- | --- |
| C1-N2-C3 | 110.1 |
| C1-N2-C4 | 115.5 |
| C3-N2-C4 | 111.1 |
| N2-C4-C5 | 120.1 |
| N2-C4-C15 | 119.7 |
| C5-C4-C15 | 120.2 |
| C4-C5-C6 | 121.5 |
| C5-C6-C7 | 119.7 |
| C6-C7-C8 | 120.9 |
| C7-C8-C9 | 118.9 |
| C7-C8-C15 | 120.2 |
| C9-C8-C15 | 120.9 |
| C8-C9-C10 | 120.0 |
| C9-C10-C11 | 120.5 |

### CN(C)c1cccc2cccnc12

| bond | length (Å) |
| --- | --- |
| C1-N2 | 1.458 |
| N2-C3 | 1.458 |
| N2-C4 | 1.427 |
| C4:C5 | 1.375 |
| C5:C6 | 1.412 |
| C6:C7 | 1.369 |
| C7:C8 | 1.415 |
| C8:C9 | 1.413 |
| C9:C10 | 1.368 |
| C10:C11 | 1.412 |
| C11:N12 | 1.314 |
| N12:C13 | 1.364 |
| C13:C4 | 1.431 |
| C13:C8 | 1.420 |

| angle | value (degrees) |
| --- | --- |
| C1-N2-C3 | 111.7 |
| C1-N2-C4 | 114.0 |
| C3-N2-C4 | 114.0 |
| N2-C4-C5 | 117.9 |
| N2-C4-C13 | 123.4 |
| C5-C4-C13 | 118.7 |
| C4-C5-C6 | 121.8 |
| C5-C6-C7 | 120.2 |
| C6-C7-C8 | 119.9 |
| C7-C8-C9 | 122.2 |
| C7-C8-C13 | 120.0 |
| C9-C8-C13 | 117.8 |
| C8-C9-C10 | 119.4 |
| C9-C10-C11 | 118.5 |

### CN(C)c1cccc2cncnc12

| bond | length (Å) |
| --- | --- |
| C1-N2 | 1.446 |
| N2-C3 | 1.458 |
| N2-C4 | 1.395 |
| C4:C5 | 1.385 |
| C5:C6 | 1.412 |
| C6:C7 | 1.367 |
| C7:C8 | 1.413 |
| C8:C9 | 1.413 |
| C9:N10 | 1.312 |
| N10:C11 | 1.358 |
| C11:N12 | 1.310 |
| N12:C13 | 1.361 |
| C13:C4 | 1.438 |
| C13:C8 | 1.412 |

| angle | value (degrees) |
| --- | --- |
| C1-N2-C3 | 111.2 |
| C1-N2-C4 | 116.2 |
| C3-N2-C4 | 117.1 |
| N2-C4-C5 | 122.4 |
| N2-C4-C13 | 120.2 |
| C5-C4-C13 | 117.2 |
| C4-C5-C6 | 122.4 |
| C5-C6-C7 | 120.9 |
| C6-C7-C8 | 118.5 |
| C7-C8-C9 | 122.4 |
| C7-C8-C13 | 121.4 |
| C9-C8-C13 | 116.2 |
| C8-C9-N10 | 123.5 |
| C9-N10-C11 | 115.2 |

### CN(C)c1cccc2nc(NO)nc(C(F)(F)F)c12

| bond | length (Å) |
| --- | --- |
| C1-N2 | 1.460 |
| N2-C3 | 1.449 |
| N2-C4 | 1.405 |
| C4:C5 | 1.380 |
| C5:C6 | 1.407 |
| C6:C7 | 1.370 |
| C7:C8 | 1.410 |
| C8:N9 | 1.363 |
| N9:C10 | 1.308 |
| C10-N11 | 1.369 |
| N11-O12 | 1.404 |
| C10:N13 | 1.358 |
| N13:C14 | 1.304 |
| C14-C15 | 1.536 |
| C15-F16 | 1.333 |
| C15-F17 | 1.335 |
| C15-F18 | 1.328 |
| C14:C19 | 1.433 |
| C19:C4 | 1.430 |
| C19:C8 | 1.421 |

| angle | value (degrees) |
| --- | --- |
| C1-N2-C3 | 110.9 |
| C1-N2-C4 | 113.0 |
| C3-N2-C4 | 116.0 |
| N2-C4-C5 | 122.8 |
| N2-C4-C19 | 118.5 |
| C5-C4-C19 | 118.7 |
| C4-C5-C6 | 121.0 |
| C5-C6-C7 | 121.1 |
| C6-C7-C8 | 119.4 |
| C7-C8-N9 | 118.3 |
| C7-C8-C19 | 120.0 |
| N9-C8-C19 | 121.6 |
| C8-N9-C10 | 116.1 |
| N9-C10-N11 | 118.4 |

### CN(C)c1cccc2ncc(NS(=O)(=O)c3nnns3)cc12

| bond | length (Å) |
| --- | --- |
| C1-N2 | 1.451 |
| N2-C3 | 1.463 |
| N2-C4 | 1.413 |
| C4:C5 | 1.377 |
| C5:C6 | 1.414 |
| C6:C7 | 1.368 |
| C7:C8 | 1.415 |
| C8:N9 | 1.365 |
| N9:C10 | 1.310 |
| C10:C11 | 1.415 |
| C11-N12 | 1.430 |
| N12-S13 | 1.624 |
| S13=O14 | 1.420 |
| S13=O15 | 1.417 |
| S13-C16 | 1.778 |
| C16:N17 | 1.308 |
| N17:N18 | 1.357 |
| N18:N19 | 1.281 |
| N19:S20 | 1.673 |
| C11:C21 | 1.369 |
| C21:C22 | 1.411 |
| C22:C4 | 1.431 |
| C22:C8 | 1.417 |
| S20:C16 | 1.688 |

| angle | value (degrees) |
| --- | --- |
| C1-N2-C3 | 110.2 |
| C1-N2-C4 | 115.4 |
| C3-N2-C4 | 113.5 |
| N2-C4-C5 | 123.6 |
| N2-C4-C22 | 117.8 |
| C5-C4-C22 | 118.5 |
| C4-C5-C6 | 121.0 |
| C5-C6-C7 | 121.2 |
| C6-C7-C8 | 119.5 |
| C7-C8-N9 | 117.8 |
| C7-C8-C22 | 119.7 |
| N9-C8-C22 | 122.5 |
| C8-N9-C10 | 118.4 |
| N9-C10-C11 | 122.9 |